Reaction enthalpies from bond strengths, computed (isolated molecules, 298.15 K, bond dissociation enthalpies in kJ/mol, ±2 kJ/mol)

C=CCC=NCCN + [H][H] -> C=CCC=NCC + N
Broken: C-N in C=CCC=NCCN 364.8, H-H in [H][H] 435.4
Formed: C-H in C=CCC=NCC 427.5, N-H in N 448.6
ΔH = 800.2 - 876.1 = -75.9 kJ/mol

C=CC=CC(=O)CF + BrBr -> O=C(Br)CF + C=CC=CBr
Broken: C-C in C=CC=CC(=O)CF 413.8, Br-Br in BrBr 192.5
Formed: C-Br in O=C(Br)CF 287.8, C-Br in C=CC=CBr 339.7
ΔH = 606.3 - 627.5 = -21.2 kJ/mol

C=Cc1nccc(F)n1 + [H][H] -> C=C + Fc1ccncn1
Broken: C-C in C=Cc1nccc(F)n1 485.9, H-H in [H][H] 435.4
Formed: C-H in C=C 462.1, C-H in Fc1ccncn1 459.0
ΔH = 921.3 - 921.1 = 0.2 kJ/mol

CC(=O)C(C)CCBr + CCl -> CC(C)CCBr + CC(=O)Cl
Broken: C-C in CC(=O)C(C)CCBr 347.0, C-Cl in CCl 349.7
Formed: C-C in CC(C)CCBr 370.4, C-Cl in CC(=O)Cl 352.4
ΔH = 696.7 - 722.8 = -26.1 kJ/mol